A relaxed molecule, calculated positions (Å). Atoms in the order of the SMILES, hydrogens last

OOCCc1ccc(Cl)cc1:

Angles: O1–O2–C3 106°, O2–C3–C4 113°, C3–C4–C5 113°, C4–C5–C6 121°, C4–C5–C11 121°, C6–C5–C11 119°, C5–C6–C7 121°, C6–C7–C8 119°, C7–C8–Cl9 119°, C7–C8–C10 121°, Cl9–C8–C10 119°, C8–C10–C11 119°, C5–C11–C10 121°

20
OOCCc1ccc(Cl)cc1
O -1.280 2.749 0.953
O 0.060 2.225 1.165
C -0.088 1.086 1.995
C -0.866 -0.042 1.330
C -0.226 -0.517 0.056
C -0.422 0.179 -1.138
C 0.189 -0.234 -2.315
C 1.010 -1.353 -2.295
Cl 1.772 -1.877 -3.761
C 1.227 -2.061 -1.123
C 0.606 -1.634 0.047
H -1.169 3.628 1.331
H 0.945 0.787 2.183
H -0.558 1.376 2.938
H -1.880 0.308 1.137
H -0.935 -0.863 2.044
H -1.056 1.055 -1.143
H 0.036 0.304 -3.238
H 1.866 -2.932 -1.128
H 0.769 -2.188 0.963